# Computed bond dissociation enthalpy by substituent (gas phase, 298.15 K, from a machine-learned potential, ±0.02 eV)

| substituent | molecule | product | bond dissociation enthalpy (eV) |
| --- | --- | --- | --- |
| phenyl | O=C(CO[N+](=O)[O-])NCc1ccccc1 | [NH]C(=O)CO[N+](=O)[O-] + [CH2]c1ccccc1 | 3.733 |
| carboxy | O=C(O)CNC(=O)CO[N+](=O)[O-] | [CH2]C(=O)O + [NH]C(=O)CO[N+](=O)[O-] | 4.035 |
| methoxycarbonyl | COC(=O)CNC(=O)CO[N+](=O)[O-] | [CH2]C(=O)OC + [NH]C(=O)CO[N+](=O)[O-] | 4.054 |
| amino | NCNC(=O)CO[N+](=O)[O-] | [CH2]N + [NH]C(=O)CO[N+](=O)[O-] | 4.096 |
| bromo | O=C(CO[N+](=O)[O-])NCBr | [NH]C(=O)CO[N+](=O)[O-] + [CH2]Br | 4.180 |
| H | CNC(=O)CO[N+](=O)[O-] | [CH3] + [NH]C(=O)CO[N+](=O)[O-] | 4.203 |
| ethyl | CCCNC(=O)CO[N+](=O)[O-] | [CH2]CC + [NH]C(=O)CO[N+](=O)[O-] | 4.285 |
| aminomethyl | NCCNC(=O)CO[N+](=O)[O-] | [CH2]CN + [NH]C(=O)CO[N+](=O)[O-] | 4.370 |

| substituent | molecule | product | bond dissociation enthalpy (eV) |
| --- | --- | --- | --- |
| cyclopropyl | Sc1ccccc1C1CC1 | Sc1[c]cccc1C1CC1 + [H] | 4.877 |
| vinyl | C=Cc1ccccc1S | C=Cc1ccc[c]c1S + [H] | 4.882 |
| bromo | Sc1ccccc1Br | Sc1[c]cccc1Br + [H] | 4.884 |
| mercapto | Sc1ccccc1S | Sc1[c]cccc1S + [H] | 4.884 |
| H | thiophenol, Sc1ccccc1 | Sc1[c]cccc1 + [H] | 4.891 |
| dimethylamino | CN(C)c1ccccc1S | CN(C)c1ccc[c]c1S + [H] | 4.895 |
| isopropyl | CC(C)c1ccccc1S | CC(C)c1ccc[c]c1S + [H] | 4.900 |
| methoxy | COc1ccccc1S | COc1ccc[c]c1S + [H] | 4.907 |
| amino | Nc1ccccc1S | Nc1ccc[c]c1S + [H] | 4.908 |
| methoxycarbonyl | COC(=O)c1ccccc1S | COC(=O)c1ccc[c]c1S + [H] | 4.910 |
| aminomethyl | NCc1ccccc1S | NCc1ccc[c]c1S + [H] | 4.910 |
| hydroxy | Oc1ccccc1S | Oc1ccc[c]c1S + [H] | 4.910 |
| acetoxy | CC(=O)Oc1ccccc1S | CC(=O)Oc1ccc[c]c1S + [H] | 4.914 |
| acetyl | CC(=O)c1ccccc1S | CC(=O)c1ccc[c]c1S + [H] | 4.914 |
| carbamoyl | NC(=O)c1ccccc1S | NC(=O)c1ccc[c]c1S + [H] | 4.919 |
| ethynyl | C#Cc1ccccc1S | C#Cc1ccc[c]c1S + [H] | 4.919 |
| carboxy | O=C(O)c1ccccc1S | O=C(O)c1ccc[c]c1S + [H] | 4.925 |
| formyl | O=Cc1ccccc1S | O=Cc1ccc[c]c1S + [H] | 4.927 |
| trifluoromethyl | FC(F)(F)c1ccccc1S | FC(F)(F)c1ccc[c]c1S + [H] | 4.928 |
| cyano | N#Cc1ccccc1S | N#Cc1ccc[c]c1S + [H] | 4.939 |

| substituent | molecule | product | bond dissociation enthalpy (eV) |
| --- | --- | --- | --- |
| 4-cyanophenyl | N#Cc1ccc(CC#CC(F)F)cc1 | N#Cc1ccc([CH]C#CC(F)F)cc1 + [H] | 3.424 |
| methoxycarbonyl | COC(=O)CC#CC(F)F | COC(=O)[CH]C#CC(F)F + [H] | 3.763 |
| acetoxy | CC(=O)OCC#CC(F)F | CC(=O)O[CH]C#CC(F)F + [H] | 3.785 |
| oxiranyl | FC(F)C#CCC1CO1 | FC(F)C#C[CH]C1CO1 + [H] | 3.836 |
| isopropyl | CC(C)CC#CC(F)F | CC(C)[CH]C#CC(F)F + [H] | 3.907 |
| H | CC#CC(F)F | [CH2]C#CC(F)F + [H] | 3.997 |
| methylsulfonyl | CS(=O)(=O)CC#CC(F)F | CS(=O)(=O)[CH]C#CC(F)F + [H] | 4.002 |